Conformers (computed, gas phase, atoms numbered as in the SMILES, hydrogens last, ±0.004 eV)

CC(=O)N[C@H]1CCC[C@H]1/N=N/[C@H]1CC[C@](F)(C#N)C1:

conformer: shape | energy above the lowest (eV)
- 1: C1-C2-N4-C5 -179°; C2-N4-C5-C6 116°; C8-C9-N10-N11 -132°; N10-N11-C12-C13 6° | 0.000
- 2: C1-C2-N4-C5 173°; C2-N4-C5-C6 161°; C8-C9-N10-N11 -132°; N10-N11-C12-C13 110° | 0.046
- 3: C1-C2-N4-C5 176°; C2-N4-C5-C6 163°; C8-C9-N10-N11 -129°; N10-N11-C12-C13 123° | 0.055
- 4: C1-C2-N4-C5 172°; C2-N4-C5-C6 76°; C8-C9-N10-N11 -114°; N10-N11-C12-C13 125° | 0.071
- 5: C1-C2-N4-C5 -17°; C2-N4-C5-C6 178°; C8-C9-N10-N11 -137°; N10-N11-C12-C13 115° | 0.115

CC(=O)N[C@H]1CCC[C@H]1/N=N/[C@@H]1CC[C@](F)(C#N)C1:

- 1: C1-C2-N4-C5 -177°; C2-N4-C5-C6 78°; C8-C9-N10-N11 -134°; N10-N11-C12-C13 93° | 0.000
- 2: C1-C2-N4-C5 176°; C2-N4-C5-C6 166°; C8-C9-N10-N11 -142°; N10-N11-C12-C13 -140° | 0.087
- 3: C1-C2-N4-C5 176°; C2-N4-C5-C6 161°; C8-C9-N10-N11 -124°; N10-N11-C12-C13 -123° | 0.108
- 4: C1-C2-N4-C5 172°; C2-N4-C5-C6 76°; C8-C9-N10-N11 -114°; N10-N11-C12-C13 -123° | 0.123

C=C[C@H](O/C=C\c1ccc(OC)cc1)OC(C)=O:

- 1: C1-C2-C3-O4 -124°; C2-C3-O4-C5 166°; C3-O4-C5-C6 168°; C5-C6-C7-C8 4°; C9-C10-O11-C12 1° | 0.000
- 2: C1-C2-C3-O4 -123°; C2-C3-O4-C5 166°; C3-O4-C5-C6 168°; C5-C6-C7-C8 -175°; C9-C10-O11-C12 -1° | 0.000
- 3: C1-C2-C3-O4 130°; C2-C3-O4-C5 164°; C3-O4-C5-C6 164°; C5-C6-C7-C8 -177°; C9-C10-O11-C12 -179° | 0.008
- 4: C1-C2-C3-O4 128°; C2-C3-O4-C5 -56°; C3-O4-C5-C6 -126°; C5-C6-C7-C8 -9°; C9-C10-O11-C12 0° | 0.034
- 5: C1-C2-C3-O4 -17°; C2-C3-O4-C5 -66°; C3-O4-C5-C6 -168°; C5-C6-C7-C8 5°; C9-C10-O11-C12 1° | 0.043

CC(=O)CC(=O)OCCO:

- 1: C1-C2-C4-C5 174°; C2-C4-C5-O6 -102°; C4-C5-O7-C8 -168°; C5-O7-C8-C9 75°; O7-C8-C9-O10 56°; hydrogen bond O10-H···O3 2.09 Å | 0.000
- 2: C1-C2-C4-C5 175°; C2-C4-C5-O6 -102°; C4-C5-O7-C8 -167°; C5-O7-C8-C9 111°; O7-C8-C9-O10 -67°; hydrogen bond O10-H···O3 2.01 Å | 0.022
- 3: C1-C2-C4-C5 180°; C2-C4-C5-O6 96°; C4-C5-O7-C8 176°; C5-O7-C8-C9 -65°; O7-C8-C9-O10 100°; hydrogen bond O10-H···O6 1.97 Å | 0.101
- 4: C1-C2-C4-C5 -72°; C2-C4-C5-O6 9°; C4-C5-O7-C8 175°; C5-O7-C8-C9 74°; O7-C8-C9-O10 -92°; hydrogen bond O10-H···O6 1.93 Å | 0.124
- 5: C1-C2-C4-C5 -71°; C2-C4-C5-O6 7°; C4-C5-O7-C8 180°; C5-O7-C8-C9 180°; O7-C8-C9-O10 64° | 0.125

C=CC(=O)CCC(=O)NC(C)=O:

- 1: C1-C2-C3-O4 179°; C2-C3-C5-C6 180°; C3-C5-C6-C7 -83°; C5-C6-C7-O8 -96°; C6-C7-N9-C10 -179°; hydrogen bond N9-H···O4 2.08 Å | 0.000
- 2: C1-C2-C3-O4 2°; C2-C3-C5-C6 -175°; C3-C5-C6-C7 68°; C5-C6-C7-O8 23°; C6-C7-N9-C10 -179° | 0.006
- 3: C1-C2-C3-O4 178°; C2-C3-C5-C6 -173°; C3-C5-C6-C7 69°; C5-C6-C7-O8 11°; C6-C7-N9-C10 -5° | 0.019
- 4: C1-C2-C3-O4 180°; C2-C3-C5-C6 -180°; C3-C5-C6-C7 179°; C5-C6-C7-O8 3°; C6-C7-N9-C10 -179° | 0.030
- 5: C1-C2-C3-O4 1°; C2-C3-C5-C6 180°; C3-C5-C6-C7 -180°; C5-C6-C7-O8 -1°; C6-C7-N9-C10 179° | 0.047

C[P@H]CCc1ccccc1:

- 1: C1-P2-C3-C4 92°; P2-C3-C4-C5 -60°; C3-C4-C5-C6 102° | 0.000
- 2: C1-P2-C3-C4 -175°; P2-C3-C4-C5 64°; C3-C4-C5-C6 -101° | 0.020
- 3: C1-P2-C3-C4 -171°; P2-C3-C4-C5 -178°; C3-C4-C5-C6 -90° | 0.028
- 4: C1-P2-C3-C4 -52°; P2-C3-C4-C5 -63°; C3-C4-C5-C6 108° | 0.028
- 5: C1-P2-C3-C4 78°; P2-C3-C4-C5 178°; C3-C4-C5-C6 -88° | 0.030